Computed conformers (gas phase, atoms numbered as in the SMILES, hydrogens last, ±0.4 kJ/mol)

O=C([C@@H](c1cnoc1)c1c[nH]nn1)[C@]12CCCC[C@H]1CCCC2

conformer: shape, energy above the lowest (kJ/mol)
- 1: O1-C2-C3-C4 -64°; C2-C3-C4-C5 -156°; C2-C3-C9-C10 -68°; O1-C2-C14-C15 -109°; C2 on C14 equatorial; C23 on C14 axial; C20 on C19 equatorial; C2 on C14 axial; C15 on C14 equatorial; C18 on C19 axial, 0.00
- 2: O1-C2-C3-C4 90°; C2-C3-C4-C5 -61°; C2-C3-C9-C10 89°; O1-C2-C14-C15 105°; C2 on C14 equatorial; C23 on C14 axial; C20 on C19 equatorial; C2 on C14 axial; C15 on C14 equatorial; C18 on C19 axial, 15.04
- 3: O1-C2-C3-C4 -84°; C2-C3-C4-C5 57°; C2-C3-C9-C10 94°; O1-C2-C14-C15 91°; C2 on C14 equatorial; C23 on C14 axial; C20 on C19 equatorial; C2 on C14 axial; C15 on C14 equatorial; C18 on C19 axial, 17.76
- 4: O1-C2-C3-C4 -53°; C2-C3-C4-C5 51°; C2-C3-C9-C10 -54°; O1-C2-C14-C15 114°, 18.14
- 5: O1-C2-C3-C4 -62°; C2-C3-C4-C5 -158°; C2-C3-C9-C10 -62°; O1-C2-C14-C15 129°, 22.69

O=C([C@@]1(B(O)O)NCC[C@@H]2CCCC[C@@H]21)S(=O)(=O)c1nnc[nH]1

- 1: O1-C2-C3-B4 99°; C2-C3-B4-O5 144°; C3-B4-O5-H24 -2°; C3-B4-O6-H25 -176°; O1-C2-S16-O17 96°; C2 on C3 axial; B4 on C3 equatorial; C11 on C10 equatorial; C14 on C15 axial; C9 on C10 axial; C3 on C15 equatorial; hydrogen bond O5-H···N7 2.24 Å, 0.00
- 2: O1-C2-C3-B4 84°; C2-C3-B4-O5 -45°; C3-B4-O5-H24 10°; C3-B4-O6-H25 -176°; O1-C2-S16-O17 -25°; C2 on C3 axial; B4 on C3 equatorial; C11 on C10 equatorial; C14 on C15 axial; C9 on C10 axial; C3 on C15 equatorial, 4.80
- 3: O1-C2-C3-B4 78°; C2-C3-B4-O5 -42°; C3-B4-O5-H24 1°; C3-B4-O6-H25 1°; O1-C2-S16-O17 107°; C2 on C3 axial; B4 on C3 equatorial; C11 on C10 equatorial; C14 on C15 axial; C9 on C10 axial; C3 on C15 equatorial; hydrogen bond O6-H···N7 2.21 Å, 8.53
- 4: O1-C2-C3-B4 82°; C2-C3-B4-O5 -47°; C3-B4-O5-H24 4°; C3-B4-O6-H25 179°; O1-C2-S16-O17 113°; C2 on C3 axial; B4 on C3 equatorial; C11 on C10 equatorial; C14 on C15 axial; C9 on C10 axial; C3 on C15 equatorial, 10.48
- 5: O1-C2-C3-B4 111°; C2-C3-B4-O5 141°; C3-B4-O5-H24 -3°; C3-B4-O6-H25 2°; O1-C2-S16-O17 -169°; hydrogen bond O5-H···N7 2.21 Å; hydrogen bond N7-H···O17 2.24 Å, 36.99

O=C([C@@]1(B(O)O)NCC[C@H]2CCCC[C@@H]21)S(=O)(=O)c1nnc[nH]1

- 1: O1-C2-C3-B4 23°; C2-C3-B4-O5 -14°; C3-B4-O5-H24 -1°; C3-B4-O6-H25 -179°; O1-C2-S16-O17 135°; C2 on C3 equatorial; B4 on C3 axial; C11 on C10 equatorial; C14 on C15 equatorial; C9 on C10 equatorial; C3 on C15 equatorial; hydrogen bond O5-H···O1 1.96 Å, 0.00
- 2: O1-C2-C3-B4 29°; C2-C3-B4-O5 163°; C3-B4-O5-H24 -179°; C3-B4-O6-H25 1°; O1-C2-S16-O17 -7°; C2 on C3 equatorial; B4 on C3 axial; C11 on C10 equatorial; C14 on C15 equatorial; C9 on C10 equatorial; C3 on C15 equatorial; hydrogen bond O6-H···O1 1.94 Å, 6.79
- 3: O1-C2-C3-B4 130°; C2-C3-B4-O5 -37°; C3-B4-O5-H24 175°; C3-B4-O6-H25 -177°; O1-C2-S16-O17 -35°, 25.74
- 4: O1-C2-C3-B4 113°; C2-C3-B4-O5 151°; C3-B4-O5-H24 -176°; C3-B4-O6-H25 -174°; O1-C2-S16-O17 82°; C2 on C3 equatorial; B4 on C3 axial; C11 on C10 equatorial; C14 on C15 equatorial; C9 on C10 equatorial; C3 on C15 equatorial, 34.47
- 5: O1-C2-C3-B4 -155°; C2-C3-B4-O5 -132°; C3-B4-O5-H24 179°; C3-B4-O6-H25 -174°; O1-C2-S16-O17 65°; C2 on C3 equatorial; B4 on C3 axial; C11 on C10 equatorial; C14 on C15 equatorial; C9 on C10 equatorial; C3 on C15 equatorial, 46.26